Geometry and vibrations, calculated (isolated molecules, Å, at the energy minimum):

CS(=O)(=O)[C@@H](O)C[C@@H](CO)O/N=C\c1nnn[nH]1, C7H13N5O5S

Frequencies (harmonic, cm-1): 27, 31, 57, 62, 88, 105, 121, 127, 148, 167, 186, 223, 229, 245, 251, 296, 328, 342, 356, 408, 459, 475, 500, 503, 511, 542, 548, 614, 631, 715, 748, 772, 778, 814, 868, 878, 910, 926, 956, 975, 982, 998, 1021, 1041, 1076, 1102, 1111, 1113, 1123, 1128, 1144, 1177, 1221, 1241, 1248, 1258, 1310, 1318, 1330, 1354, 1368, 1375, 1395, 1408, 1413, 1431, 1453, 1459, 1461, 1465, 1481, 1504, 1555, 1688, 2998, 3060, 3064, 3068, 3092, 3103, 3118, 3170, 3182, 3221, 3456, 3724, 3778
Zero-point energy: 148.3 kcal/mol
Entropy at 298.15 K (vibrations below 60 cm^-1 counted as 60): 573.0 J/(mol K)
Rotational constants (GHz): 0.532, 0.239, 0.176

31
CS(=O)(=O)[C@@H](O)C[C@@H](CO)O/N=C\c1nnn[nH]1 C7H13N5O5S
C 3.957 0.261 -0.342
S 2.765 1.547 -0.165
O 2.785 2.366 -1.340
O 2.916 2.132 1.141
C 1.189 0.667 -0.099
O 1.185 -0.086 1.095
C 0.056 1.685 -0.194
C -1.243 1.102 -0.726
C -1.181 0.719 -2.198
O -2.456 0.598 -2.786
O -1.512 -0.042 0.105
N -2.749 -0.591 -0.209
C -3.000 -1.628 0.501
C -2.160 -2.240 1.511
N -2.549 -3.280 2.229
N -1.512 -3.576 3.040
N -0.522 -2.764 2.838
N -0.911 -1.916 1.883
H 4.927 0.747 -0.275
H 3.832 -0.205 -1.315
H 3.830 -0.453 0.466
H 1.180 -0.039 -0.928
H 1.465 0.510 1.804
H -0.102 2.106 0.799
H 0.355 2.501 -0.854
H -2.050 1.824 -0.591
H -0.605 -0.207 -2.306
H -0.662 1.506 -2.745
H -2.985 0.049 -2.198
H -3.954 -2.101 0.321
H -0.289 -1.189 1.539

CS(=O)(=O)[C@@H](O)C[C@H](CO)O/N=C/c1nnn[nH]1, C7H13N5O5S

Frequencies (harmonic, cm-1): 38, 52, 66, 84, 93, 103, 109, 123, 140, 174, 194, 206, 214, 224, 236, 254, 297, 327, 330, 371, 416, 422, 439, 462, 487, 489, 520, 622, 649, 697, 706, 741, 780, 784, 806, 864, 928, 942, 970, 974, 986, 994, 1005, 1070, 1080, 1086, 1099, 1103, 1120, 1145, 1156, 1178, 1221, 1252, 1255, 1265, 1285, 1302, 1329, 1342, 1351, 1354, 1384, 1408, 1421, 1437, 1459, 1461, 1462, 1465, 1484, 1534, 1589, 1679, 3023, 3062, 3071, 3072, 3082, 3101, 3130, 3170, 3175, 3178, 3506, 3745, 3865
Zero-point energy: 147.6 kcal/mol
Entropy at 298.15 K (vibrations below 60 cm^-1 counted as 60): 578.3 J/(mol K)
Rotational constants (GHz): 0.490, 0.302, 0.217

31
CS(=O)(=O)[C@@H](O)C[C@H](CO)O/N=C/c1nnn[nH]1 C7H13N5O5S
C 1.354 3.445 0.215
S 0.508 1.899 0.137
O -0.122 1.680 1.409
O -0.290 1.880 -1.066
C 1.886 0.714 -0.030
O 2.466 0.568 1.232
C 1.499 -0.586 -0.740
C 1.131 -1.739 0.176
C 0.771 -2.984 -0.615
O 1.921 -3.351 -1.358
O 0.066 -1.433 1.086
N -1.000 -0.906 0.371
C -2.035 -0.755 1.100
C -3.150 -0.052 0.490
N -4.419 -0.127 0.829
N -5.069 0.716 -0.013
N -4.240 1.292 -0.823
N -3.026 0.816 -0.524
H 0.595 4.187 0.452
H 2.092 3.387 1.011
H 1.811 3.656 -0.747
H 2.606 1.251 -0.648
H 1.766 0.295 1.840
H 2.364 -0.920 -1.311
H 0.696 -0.389 -1.448
H 1.967 -1.970 0.835
H -0.077 -2.763 -1.269
H 0.479 -3.767 0.088
H 1.722 -4.142 -1.859
H -2.093 -1.071 2.135
H -2.179 1.172 -0.955

CP(C)C(C)(C)[C@@H]1CCCC[C@@H]1C(=O)Cc1nc(NN)no1, C15H27N4O2P

Frequencies (harmonic, cm-1): 17, 32, 46, 55, 61, 72, 114, 122, 130, 138, 170, 188, 193, 204, 218, 224, 234, 237, 249, 277, 282, 291, 304, 308, 325, 328, 332, 351, 368, 375, 408, 442, 466, 482, 518, 553, 570, 629, 643, 665, 699, 716, 727, 739, 763, 787, 804, 825, 826, 853, 866, 876, 898, 907, 922, 931, 943, 955, 962, 963, 966, 976, 1018, 1029, 1040, 1062, 1080, 1090, 1108, 1114, 1137, 1169, 1180, 1186, 1198, 1215, 1228, 1237, 1276, 1279, 1288, 1305, 1313, 1327, 1336, 1343, 1350, 1359, 1368, 1372, 1385, 1388, 1392, 1403, 1426, 1440, 1462, 1464, 1466, 1475, 1478, 1488, 1494, 1497, 1503, 1508, 1514, 1517, 1521, 1523, 1607, 1649, 1706, 1776, 2977, 3026, 3028, 3029, 3030, 3032, 3034, 3047, 3054, 3063, 3071, 3079, 3088, 3095, 3098, 3105, 3107, 3110, 3111, 3117, 3119, 3119, 3134, 3145, 3459, 3555, 3617
Zero-point energy: 264.6 kcal/mol
Entropy at 298.15 K (vibrations below 60 cm^-1 counted as 60): 669.9 J/(mol K)
Rotational constants (GHz): 0.374, 0.218, 0.168

49
CP(C)C(C)(C)[C@@H]1CCCC[C@@H]1C(=O)Cc1nc(NN)no1 C15H27N4O2P
C 2.586 1.960 -0.492
P 0.842 1.438 -0.733
C 0.098 3.087 -1.069
C 0.273 1.091 1.028
C 0.263 2.349 1.899
C 1.270 0.097 1.633
C -1.177 0.534 0.942
C -1.871 0.408 2.311
C -3.155 -0.432 2.239
C -3.784 -0.332 0.856
C -2.873 -0.968 -0.198
C -1.357 -0.734 0.089
C -0.781 -2.018 0.650
O -0.710 -2.298 1.823
C -0.352 -3.054 -0.400
C 0.651 -2.506 -1.348
N 1.878 -2.174 -1.097
C 2.285 -1.684 -2.315
N 3.533 -1.154 -2.480
N 3.990 -0.924 -3.794
N 1.390 -1.726 -3.269
O 0.270 -2.277 -2.604
H 2.931 2.391 -1.432
H 2.713 2.703 0.297
H 3.208 1.092 -0.281
H 0.385 3.389 -2.076
H 0.429 3.853 -0.367
H -0.990 3.025 -1.042
H 0.114 2.083 2.946
H -0.531 3.039 1.613
H 1.214 2.879 1.833
H 1.516 -0.722 0.956
H 2.201 0.611 1.873
H 0.880 -0.333 2.555
H -1.740 1.296 0.387
H -1.194 -0.026 3.045
H -2.122 1.411 2.656
H -3.857 -0.101 3.004
H -2.922 -1.476 2.450
H -3.960 0.719 0.613
H -4.758 -0.821 0.833
H -3.107 -0.572 -1.187
H -3.077 -2.041 -0.240
H -0.866 -0.568 -0.871
H -1.230 -3.361 -0.969
H 0.058 -3.911 0.127
H 4.233 -1.563 -1.886
H 3.597 -0.042 -4.097
H 3.604 -1.636 -4.408

C#CC/C=C/OC(F)(F)F, C6H5F3O

Frequencies (harmonic, cm-1): 10, 57, 77, 154, 169, 253, 318, 324, 350, 445, 462, 585, 625, 650, 662, 680, 709, 789, 888, 912, 936, 968, 1062, 1166, 1209, 1244, 1254, 1313, 1323, 1350, 1380, 1479, 1748, 2181, 3039, 3070, 3191, 3225, 3462
Zero-point energy: 62.5 kcal/mol
Entropy at 298.15 K (vibrations below 60 cm^-1 counted as 60): 415.8 J/(mol K)
Rotational constants (GHz): 2.817, 0.638, 0.573

15
C#CC/C=C/OC(F)(F)F C6H5F3O
C -2.194 -1.088 1.716
C -1.077 -1.423 1.416
C 0.280 -1.814 1.041
C 0.962 -0.851 0.111
C 0.393 0.252 -0.350
O 1.110 1.074 -1.209
C 0.467 2.180 -1.622
F 0.128 2.977 -0.607
F 1.274 2.842 -2.427
F -0.657 1.896 -2.283
H -3.179 -0.803 1.990
H 0.248 -2.801 0.574
H 0.880 -1.926 1.946
H 1.974 -1.086 -0.190
H -0.609 0.569 -0.105

C1CC[C@@H]2CC[C@@H]3CCCC[C@@]23CC1, C14H24

Frequencies (harmonic, cm-1): 64, 126, 147, 181, 206, 252, 272, 305, 317, 334, 378, 400, 423, 439, 480, 501, 513, 540, 582, 625, 679, 768, 798, 820, 840, 856, 860, 870, 883, 913, 938, 958, 967, 976, 990, 1014, 1018, 1049, 1066, 1072, 1081, 1097, 1111, 1121, 1134, 1144, 1159, 1176, 1213, 1214, 1232, 1243, 1256, 1269, 1289, 1293, 1300, 1308, 1312, 1326, 1331, 1350, 1358, 1369, 1373, 1377, 1382, 1386, 1391, 1397, 1404, 1407, 1420, 1483, 1485, 1490, 1494, 1496, 1498, 1500, 1508, 1514, 1517, 1521, 2960, 3006, 3010, 3012, 3016, 3017, 3025, 3029, 3031, 3032, 3033, 3044, 3052, 3054, 3060, 3066, 3071, 3073, 3075, 3078, 3083, 3087, 3097, 3101
Zero-point energy: 224.8 kcal/mol
Entropy at 298.15 K (vibrations below 60 cm^-1 counted as 60): 443.0 J/(mol K)
Rotational constants (GHz): 1.023, 0.643, 0.488

38
C1CC[C@@H]2CC[C@@H]3CCCC[C@@]23CC1 C14H24
C 0.613 0.712 2.872
C 1.644 -0.301 2.376
C 2.284 0.121 1.054
C 1.553 -0.262 -0.236
C 2.022 0.634 -1.423
C 0.757 1.043 -2.201
C -0.243 -0.017 -1.773
C -1.703 0.128 -2.155
C -2.474 -1.095 -1.651
C -2.218 -1.371 -0.169
C -0.723 -1.463 0.155
C 0.007 -0.179 -0.256
C -0.486 1.046 0.543
C -0.667 0.836 2.049
H 1.104 1.690 2.905
H 0.337 0.474 3.902
H 2.427 -0.376 3.133
H 1.205 -1.298 2.294
H 2.410 1.208 1.081
H 3.296 -0.288 0.988
H 1.806 -1.302 -0.466
H 2.568 1.504 -1.058
H 2.706 0.082 -2.068
H 0.913 1.061 -3.280
H 0.413 2.035 -1.905
H 0.102 -0.962 -2.218
H -2.126 1.044 -1.736
H -1.801 0.210 -3.239
H -3.544 -0.974 -1.829
H -2.154 -1.966 -2.229
H -2.713 -2.300 0.120
H -2.673 -0.580 0.432
H -0.586 -1.702 1.209
H -0.287 -2.293 -0.411
H -1.446 1.376 0.144
H 0.203 1.880 0.382
H -1.296 -0.039 2.222
H -1.231 1.686 2.441

C1CC[C@@H]2CC[C@H]3CCCC[C@]23CC1, C14H24

Frequencies (harmonic, cm-1): 114, 131, 177, 192, 197, 248, 301, 312, 329, 343, 373, 422, 424, 450, 480, 507, 524, 548, 587, 603, 664, 769, 784, 820, 842, 848, 866, 888, 901, 910, 932, 953, 959, 964, 982, 996, 1030, 1050, 1068, 1078, 1092, 1100, 1112, 1115, 1129, 1146, 1160, 1180, 1205, 1220, 1228, 1244, 1246, 1259, 1288, 1292, 1295, 1307, 1317, 1321, 1347, 1352, 1364, 1370, 1373, 1375, 1383, 1383, 1388, 1394, 1410, 1419, 1439, 1484, 1490, 1491, 1494, 1498, 1501, 1508, 1510, 1514, 1514, 1524, 2958, 3016, 3017, 3018, 3020, 3023, 3024, 3029, 3032, 3034, 3036, 3038, 3040, 3058, 3060, 3064, 3066, 3074, 3078, 3080, 3088, 3092, 3095, 3105
Zero-point energy: 225.1 kcal/mol
Entropy at 298.15 K (vibrations below 60 cm^-1 counted as 60): 434.7 J/(mol K)
Rotational constants (GHz): 1.021, 0.636, 0.504

38
C1CC[C@@H]2CC[C@H]3CCCC[C@]23CC1 C14H24
C 0.461 0.819 2.788
C 1.615 1.411 1.967
C 2.239 0.482 0.904
C 1.281 -0.603 0.454
C 1.815 -1.709 -0.463
C 0.522 -2.362 -0.969
C -0.253 -1.112 -1.355
C -1.669 -1.111 -1.894
C -1.919 0.299 -2.453
C -1.525 1.434 -1.495
C -0.151 1.262 -0.822
C -0.067 -0.128 -0.174
C -1.114 -0.248 0.946
C -0.907 0.756 2.090
H 0.734 -0.166 3.177
H 0.332 1.456 3.665
H 1.255 2.327 1.496
H 2.399 1.726 2.658
H 3.125 -0.002 1.324
H 2.585 1.071 0.052
H 0.999 -1.140 1.362
H 2.370 -1.296 -1.311
H 2.479 -2.390 0.070
H 0.674 -3.042 -1.808
H 0.035 -2.918 -0.163
H 0.352 -0.684 -2.166
H -1.783 -1.844 -2.695
H -2.393 -1.369 -1.120
H -1.324 0.397 -3.365
H -2.962 0.421 -2.747
H -1.539 2.377 -2.046
H -2.285 1.532 -0.717
H -0.007 2.073 -0.111
H 0.640 1.355 -1.571
H -1.083 -1.266 1.345
H -2.127 -0.103 0.571
H -1.143 1.760 1.726
H -1.658 0.536 2.852